**Bond lengths and angles of CC(=O)Nc1cccc(CO)n1 (computed, gas phase, atoms numbered as in the SMILES, hydrogens last)**

bond: length (Å)
C1-C2: 1.508
C2=O3: 1.214
C2-N4: 1.373
N4-C5: 1.396
C5:C6: 1.392
C6:C7: 1.390
C7:C8: 1.385
C8:C9: 1.391
C9-C10: 1.510
C10-O11: 1.403
C9:N12: 1.330
N12:C5: 1.338

angle: value (degrees)
C1-C2-O3: 122.3
C1-C2-N4: 114.1
O3-C2-N4: 123.6
C2-N4-C5: 128.5
N4-C5-C6: 124.2
N4-C5-N12: 112.7
C6-C5-N12: 123.2
C5-C6-C7: 117.1
C6-C7-C8: 120.3
C7-C8-C9: 118.1
C8-C9-C10: 121.6
C8-C9-N12: 122.5
C10-C9-N12: 115.9
C9-C10-O11: 112.4